# Calculated geometry (gas phase, Å, at the energy minimum)

## COC(=O)[C@@H]1CC[C@@H](C(=O)Nc2nnco2)CO1, C10H13N3O5

Rotational constants (GHz): 1.094, 0.201, 0.189

31
COC(=O)[C@@H]1CC[C@@H](C(=O)Nc2nnco2)CO1 C10H13N3O5
C -4.149 2.178 -1.517
O -2.771 1.777 -1.523
C -2.240 1.592 -0.307
O -2.847 1.735 0.721
C -0.774 1.196 -0.437
C -0.603 -0.120 -1.197
C -1.023 -1.304 -0.332
C -0.280 -1.264 1.010
C 1.181 -1.623 0.780
O 1.530 -2.754 0.538
N 2.068 -0.559 0.850
C 3.393 -0.653 0.499
N 4.068 0.231 -0.156
N 5.382 -0.260 -0.190
C 5.352 -1.382 0.432
O 4.123 -1.706 0.913
C -0.528 0.083 1.671
O -0.135 1.171 0.825
H -4.415 2.314 -2.558
H -4.762 1.408 -1.059
H -4.266 3.106 -0.964
H -0.288 2.000 -0.990
H 0.448 -0.215 -1.475
H -1.181 -0.079 -2.118
H -0.821 -2.244 -0.841
H -2.097 -1.259 -0.132
H -0.669 -2.051 1.658
H 1.671 0.372 0.795
H 6.155 -2.074 0.602
H 0.061 0.205 2.578
H -1.583 0.180 1.924

## COC1(CC[C@@H]2CCC[C@H](NC(=O)c3nnno3)C2)CCC1, C15H24N4O3

Rotational constants (GHz): 0.477, 0.123, 0.110

46
COC1(CC[C@@H]2CCC[C@H](NC(=O)c3nnno3)C2)CCC1 C15H24N4O3
C -1.919 2.397 -0.144
O -1.798 0.992 -0.163
C -2.522 0.301 -1.165
C -2.028 -1.140 -1.112
C -0.646 -1.416 -1.705
C 0.529 -0.632 -1.127
C 1.820 -0.980 -1.865
C 3.012 -0.205 -1.312
C 3.171 -0.438 0.186
C 1.879 -0.086 0.916
N 2.002 -0.313 2.349
C 2.509 0.617 3.171
O 2.907 1.721 2.859
C 2.540 0.161 4.602
N 2.185 -1.001 5.055
N 2.406 -0.909 6.410
N 2.854 0.213 6.731
O 2.966 0.980 5.543
C 0.700 -0.875 0.370
C -4.067 0.353 -1.108
C -4.069 0.394 -2.653
C -2.599 0.870 -2.605
H -2.961 2.725 -0.141
H -1.406 2.860 -0.990
H -1.448 2.733 0.776
H -2.068 -1.446 -0.064
H -2.749 -1.766 -1.641
H -0.677 -1.241 -2.783
H -0.438 -2.485 -1.584
H 0.336 0.436 -1.265
H 2.008 -2.055 -1.768
H 1.700 -0.776 -2.931
H 2.864 0.863 -1.495
H 3.927 -0.490 -1.832
H 3.400 -1.492 0.374
H 3.990 0.156 0.591
H 1.687 0.982 0.792
H 1.726 -1.198 2.746
H -0.205 -0.586 0.904
H 0.873 -1.946 0.542
H -4.565 -0.475 -0.605
H -4.424 1.293 -0.691
H -4.785 1.059 -3.128
H -4.164 -0.597 -3.089
H -1.900 0.483 -3.343
H -2.553 1.957 -2.608